Conformers, computed (gas phase, atoms numbered as in the SMILES, hydrogens last, ±0.4 kJ/mol)

**O[C@@]1(Br)CCSCS1**

{"conformer": "1", "shape": "H9-O1-C2-Br3 67°; O1 on C2 axial; Br3 on C2 equatorial", "relative_energy_kj_per_mol": 0.0}
{"conformer": "2", "shape": "H9-O1-C2-Br3 63°; O1 on C2 equatorial; Br3 on C2 axial", "relative_energy_kj_per_mol": 3.7}
{"conformer": "3", "shape": "H9-O1-C2-Br3 66°", "relative_energy_kj_per_mol": 17.5}
{"conformer": "4", "shape": "H9-O1-C2-Br3 65°", "relative_energy_kj_per_mol": 25.7}
{"conformer": "5", "shape": "H9-O1-C2-Br3 56°", "relative_energy_kj_per_mol": 29.9}

**CN(C)c1ccc2ccccc2c1C(C)(C)CO**

{"conformer": "1", "shape": "C1-N2-C4-C5 71°; C12-C13-C14-C15 67°; C13-C14-C17-O18 -74°; C14-C17-O18-H39 75°", "relative_energy_kj_per_mol": 0.0}
{"conformer": "2", "shape": "C1-N2-C4-C5 36°; C12-C13-C14-C15 67°; C13-C14-C17-O18 62°; C14-C17-O18-H39 -78°", "relative_energy_kj_per_mol": 0.2}
{"conformer": "3", "shape": "C1-N2-C4-C5 72°; C12-C13-C14-C15 10°; C13-C14-C17-O18 -58°; C14-C17-O18-H39 59°", "relative_energy_kj_per_mol": 18.0}
{"conformer": "4", "shape": "C1-N2-C4-C5 56°; C12-C13-C14-C15 -176°; C13-C14-C17-O18 152°; C14-C17-O18-H39 168°", "relative_energy_kj_per_mol": 21.7}

**C=C[C@@H](O/C=C/C=O)C(C)=O**

{"conformer": "1", "shape": "C1-C2-C3-O4 -4°; C2-C3-O4-C5 -168°; C3-O4-C5-C6 -3°; C5-C6-C7-O8 179°; C2-C3-C9-C10 -91°", "relative_energy_kj_per_mol": 0.0}
{"conformer": "2", "shape": "C1-C2-C3-O4 -6°; C2-C3-O4-C5 -81°; C3-O4-C5-C6 4°; C5-C6-C7-O8 -180°; C2-C3-C9-C10 -101°", "relative_energy_kj_per_mol": 2.6}
{"conformer": "3", "shape": "C1-C2-C3-O4 -151°; C2-C3-O4-C5 -167°; C3-O4-C5-C6 -3°; C5-C6-C7-O8 180°; C2-C3-C9-C10 -87°", "relative_energy_kj_per_mol": 4.1}
{"conformer": "4", "shape": "C1-C2-C3-O4 -5°; C2-C3-O4-C5 -79°; C3-O4-C5-C6 176°; C5-C6-C7-O8 180°; C2-C3-C9-C10 -102°", "relative_energy_kj_per_mol": 5.5}
{"conformer": "5", "shape": "C1-C2-C3-O4 -3°; C2-C3-O4-C5 -165°; C3-O4-C5-C6 -172°; C5-C6-C7-O8 -180°; C2-C3-C9-C10 -93°", "relative_energy_kj_per_mol": 7.0}